Electron affinities of radicals, computed (isolated molecules, 298.15 K, ±0.5 kcal/mol):

radical,anion,electron affinity (kcal/mol)
[O]N=CBr,[O-]N=CBr,45.2
[CH2]C(=O)OCC=CN[N+](=O)[O-],[CH2-]C(=O)OCC=CN[N+](=O)[O-],60.5